Calculated conformers (isolated molecules, atoms numbered as in the SMILES, hydrogens last, machine-learned potential, ±0.1 kcal/mol)

**C#C[C@H]1C[C@@H](C=C)OC1=O**

conformer: shape; energy above the lowest (kcal/mol)
1: C4-C5-C6-C7 -116°; 0.00
2: C4-C5-C6-C7 116°; 0.29
3: C4-C5-C6-C7 -122°; 0.88
4: C4-C5-C6-C7 118°; 0.92

**C=C(CO/C=C\C(F)(F)F)c1cccs1**

conformer: shape | energy above the lowest (kcal/mol)
1: C1-C2-C3-O4 -120°; C2-C3-O4-C5 68°; C3-O4-C5-C6 -166°; C5-C6-C7-F8 -144°; C1-C2-C11-C12 171° | 0.00
2: C1-C2-C3-O4 -7°; C2-C3-O4-C5 -81°; C3-O4-C5-C6 166°; C5-C6-C7-F8 -177°; C1-C2-C11-C12 -32° | 0.70
3: C1-C2-C3-O4 -116°; C2-C3-O4-C5 -179°; C3-O4-C5-C6 168°; C5-C6-C7-F8 -57°; C1-C2-C11-C12 171° | 0.92
4: C1-C2-C3-O4 -120°; C2-C3-O4-C5 66°; C3-O4-C5-C6 -176°; C5-C6-C7-F8 28°; C1-C2-C11-C12 -26° | 1.09
5: C1-C2-C3-O4 -127°; C2-C3-O4-C5 62°; C3-O4-C5-C6 -176°; C5-C6-C7-F8 -109°; C1-C2-C11-C12 27° | 1.65